# Calculated conformers (gas phase, atoms numbered as in the SMILES, hydrogens last, machine-learned potential, ±0.004 eV)

## O=[N+]([O-])c1ccnc(OC(F)(F)F)n1

{"conformer": "1", "shape": "O1-N2-C4-C5 -179°; N7-C8-O9-C10 -180°; C8-O9-C10-F11 62°", "delta_e_ev": 0.000}
{"conformer": "2", "shape": "O1-N2-C4-C5 -1°; N7-C8-O9-C10 0°; C8-O9-C10-F11 -61°", "delta_e_ev": 0.001}

## COC(=O)C[P@H]S

{"conformer": "1", "shape": "C1-O2-C3-O4 1°; O2-C3-C5-P6 95°; C3-C5-P6-S7 63°; C5-P6-S7-H14 -42°", "delta_e_ev": 0.000}
{"conformer": "2", "shape": "C1-O2-C3-O4 0°; O2-C3-C5-P6 -131°; C3-C5-P6-S7 44°; C5-P6-S7-H14 -59°", "delta_e_ev": 0.020}
{"conformer": "3", "shape": "C1-O2-C3-O4 1°; O2-C3-C5-P6 60°; C3-C5-P6-S7 34°; C5-P6-S7-H14 112°", "delta_e_ev": 0.028}
{"conformer": "4", "shape": "C1-O2-C3-O4 1°; O2-C3-C5-P6 -176°; C3-C5-P6-S7 -78°; C5-P6-S7-H14 101°", "delta_e_ev": 0.053}
{"conformer": "5", "shape": "C1-O2-C3-O4 -2°; O2-C3-C5-P6 -58°; C3-C5-P6-S7 -55°; C5-P6-S7-H14 -47°", "delta_e_ev": 0.098}

## Cc1ccc(/C=C(/O)CCF)cc1

{"conformer": "1", "shape": "C4-C5-C6-C7 -137°; C6-C7-O8-H20 6°; C6-C7-C9-C10 -117°; C7-C9-C10-F11 67°", "delta_e_ev": 0.000}
{"conformer": "2", "shape": "C4-C5-C6-C7 -136°; C6-C7-O8-H20 -167°; C6-C7-C9-C10 125°; C7-C9-C10-F11 68°", "delta_e_ev": 0.025}
{"conformer": "3", "shape": "C4-C5-C6-C7 135°; C6-C7-O8-H20 169°; C6-C7-C9-C10 -126°; C7-C9-C10-F11 -69°", "delta_e_ev": 0.026}
{"conformer": "4", "shape": "C4-C5-C6-C7 42°; C6-C7-O8-H20 3°; C6-C7-C9-C10 -110°; C7-C9-C10-F11 -178°", "delta_e_ev": 0.029}
{"conformer": "5", "shape": "C4-C5-C6-C7 50°; C6-C7-O8-H20 164°; C6-C7-C9-C10 -118°; C7-C9-C10-F11 -64°", "delta_e_ev": 0.030}